# Electron affinities of radicals (calculated, gas phase, 298.15 K, ±0.02 eV)

radical	anion	electron affinity (eV)
O=C[CH]N=CCF	O=C[CH-]N=CCF	2.389
O=C[CH]N=CCS	O=C[CH-]N=CCS	2.180
O=CCN=CC[S]	O=CCN=CC[S-]	2.572
O=C[CH]N=CC[N+](=O)[O-]	O=C[CH-]N=CC[N+](=O)[O-]	2.585
O=[N+]([O-])CN=CC[S]	O=[N+]([O-])CN=CC[S-]	2.774
[O]CC=NCC1CC1	[O-]CC=NCC1CC1	2.122